## Vibrations of COC(=O)C(=O)CCC(=O)Cc1ccccc1, C13H14O4, calculated (gas phase, harmonic)

Harmonic vibrations (cm^-1): 6, 23, 28, 32, 38, 69, 93, 137, 153, 162, 205, 242, 292, 310, 331, 353, 406, 411, 427, 458, 483, 524, 587, 628, 635, 701, 708, 714, 767, 785, 823, 844, 862, 906, 931, 952, 967, 990, 998, 1007, 1019, 1050, 1051, 1094, 1109, 1133, 1173, 1185, 1200, 1205, 1212, 1221, 1224, 1256, 1310, 1332, 1335, 1363, 1390, 1415, 1442, 1454, 1474, 1481, 1488, 1498, 1506, 1533, 1633, 1653, 1770, 1779, 1788, 3051, 3054, 3065, 3068, 3097, 3114, 3119, 3151, 3171, 3173, 3188, 3190, 3197, 3209
Zero-point energy: 649.6 kJ/mol
Entropy at 298.15 K (vibrations below 60 cm^-1 counted as 60): 554.2 J/(mol K)
Rotational constants (GHz): 1.523, 0.169, 0.168